## Bond dissociation enthalpies of NC1C2C=CC=CC12 (computed, isolated molecules, 298.15 K, from a machine-learned potential, ±0.02 eV)

bond	radicals formed	bond dissociation enthalpy (eV)
N-H	[NH]C1C2C=CC=CC12 + [H]	4.063
C-N	[NH2] + [CH]1C2C=CC=CC12	4.169
C-H	N[C]1C2C=CC=CC12 + [H]	4.286
C-H	NC1[C]2C=CC=CC21 + [H]	4.420
C-H	NC1C2[C]=CC=CC12 + [H]	4.755
C-H	NC1C2C=[C]C=CC12 + [H]	4.847